## Bond dissociation enthalpy by substituent (calculated, gas phase, 298.15 K, ±0.02 eV)

| substituent | molecule | product | bond dissociation enthalpy (eV) |
| --- | --- | --- | --- |
| tert-butyl | CC(C)(C)c1ccc(C(=O)O)cc1 | CC(C)(C)c1c[c]c(C(=O)O)cc1 + [H] | 4.923 |
| amino | Nc1ccc(C(=O)O)cc1 | Nc1c[c]c(C(=O)O)cc1 + [H] | 4.929 |
| acetamido | CC(=O)Nc1ccc(C(=O)O)cc1 | CC(=O)Nc1c[c]c(C(=O)O)cc1 + [H] | 4.933 |
| chloro | O=C(O)c1ccc(Cl)cc1 | O=C(O)c1[c]cc(Cl)cc1 + [H] | 4.947 |
| phosphonooxy | O=C(O)c1ccc(OP(=O)(O)O)cc1 | O=C(O)c1[c]cc(OP(=O)(O)O)cc1 + [H] | 4.951 |

| substituent | molecule | product | bond dissociation enthalpy (eV) |
| --- | --- | --- | --- |
| tert-butyl | C=CN(C(=O)O)C(C)(C)C | C=CN([C]=O)C(C)(C)C + [OH] | 4.508 |
| 4-methoxyphenyl | C=CN(C(=O)O)c1ccc(OC)cc1 | C=CN([C]=O)c1ccc(OC)cc1 + [OH] | 4.713 |
| dihydroxyboryl | C=CN(B(O)O)C(=O)O | C=CN([C]=O)B(O)O + [OH] | 4.732 |
| 2-hydroxyethyl | C=CN(CCO)C(=O)O | C=CN([C]=O)CCO + [OH] | 4.733 |
| H | C=CNC(=O)O | C=CN[C]=O + [OH] | 4.777 |